# Calculated conformers (isolated molecules, atoms numbered as in the SMILES, hydrogens last, from a machine-learned potential, ±0.1 kcal/mol)

## Cc1nc(N(C)C(N)=O)oc1B(O)O

{"conformer": "1", "shape": "N3-C4-N5-C6 -180°; C4-N5-C7-N8 0°; N5-C7-N8-H21 -179°; O10-C11-B12-O13 179°; C11-B12-O13-H23 180°; hydrogen bond N8-H···N3 1.90 Å", "delta_e_kcal_per_mol": 0.00}
{"conformer": "2", "shape": "N3-C4-N5-C6 -178°; C4-N5-C7-N8 0°; N5-C7-N8-H21 -2°; O10-C11-B12-O13 1°; C11-B12-O13-H23 0°; hydrogen bond N8-H···N3 1.91 Å", "delta_e_kcal_per_mol": 0.81}
{"conformer": "3", "shape": "N3-C4-N5-C6 -2°; C4-N5-C7-N8 -2°; N5-C7-N8-H21 175°; O10-C11-B12-O13 179°; C11-B12-O13-H23 180°", "delta_e_kcal_per_mol": 7.10}
{"conformer": "4", "shape": "N3-C4-N5-C6 6°; C4-N5-C7-N8 -177°; N5-C7-N8-H21 28°; O10-C11-B12-O13 178°; C11-B12-O13-H23 179°", "delta_e_kcal_per_mol": 7.70}

## Cc1nc(N(C)C)nc(N)c1CO

{"conformer": "1", "shape": "N3-C4-N5-C6 168°; N8-C9-N10-H23 12°; C9-C11-C12-O13 59°; C11-C12-O13-H27 54°; hydrogen bond N10-H···O13 2.18 Å", "delta_e_kcal_per_mol": 0.00}
{"conformer": "2", "shape": "N3-C4-N5-C6 -14°; N8-C9-N10-H23 153°; C9-C11-C12-O13 59°; C11-C12-O13-H27 54°; hydrogen bond N10-H···O13 2.18 Å", "delta_e_kcal_per_mol": 0.02}
{"conformer": "3", "shape": "N3-C4-N5-C6 -13°; N8-C9-N10-H23 14°; C9-C11-C12-O13 62°; C11-C12-O13-H27 -179°; hydrogen bond N10-H···O13 2.16 Å", "delta_e_kcal_per_mol": 1.28}

## Cc1nc(N(C)CC(C)C)c(B(O)O)n1CN

{"conformer": "1", "shape": "N3-C4-N5-C6 77°; C4-N5-C7-C8 -61°; N5-C7-C8-C9 175°; C4-C11-B12-O13 176°; C11-B12-O13-H33 179°", "delta_e_kcal_per_mol": 0.00}
{"conformer": "2", "shape": "N3-C4-N5-C6 62°; C4-N5-C7-C8 -171°; N5-C7-C8-C9 53°; C4-C11-B12-O13 176°; C11-B12-O13-H33 180°", "delta_e_kcal_per_mol": 0.81}
{"conformer": "3", "shape": "N3-C4-N5-C6 59°; C4-N5-C7-C8 -172°; N5-C7-C8-C9 175°; C4-C11-B12-O13 -174°; C11-B12-O13-H33 179°", "delta_e_kcal_per_mol": 2.74}
{"conformer": "4", "shape": "N3-C4-N5-C6 140°; C4-N5-C7-C8 -75°; N5-C7-C8-C9 -60°; C4-C11-B12-O13 177°; C11-B12-O13-H33 174°", "delta_e_kcal_per_mol": 11.63}
{"conformer": "5", "shape": "N3-C4-N5-C6 143°; C4-N5-C7-C8 -135°; N5-C7-C8-C9 -177°; C4-C11-B12-O13 -12°; C11-B12-O13-H33 177°", "delta_e_kcal_per_mol": 13.93}